Enthalpies of isomers (calculated, gas phase, 298.15 K):

C15H21ClN2O (±0.3 kcal/mol):

isomer: ΔH relative to the lowest isomer listed (kcal/mol)
C#CN(C#N)C(=O)[C@H](C(C)C)[C@@H]1CCC[C@H](Cl)CC1: 0.8
C#CN(C#N)C(=O)[C@H](C(C)C)[C@@H]1CCC[C@@H](Cl)CC1: 0.4
C#CN(C#N)C(=O)[C@H](C(C)C)[C@H]1CCC[C@@H](Cl)CC1: 0.4
C#CN(C#N)C(=O)[C@H](C(C)C)[C@H]1CCC[C@H](Cl)CC1: 0.0

C7H9FN4O (±0.6 kcal/mol):

CC(C)O/N=C/c1ncc(F)nn1: 63.1
C=Cc1ncnc(N(CO)CF)n1: 0.0

C7H9N3O2 (±0.5 kcal/mol):

CN(C)c1cc(O)nc(C=O)n1: 14.7
CC(=O)Nc1cnc(CO)nc1: 8.0
CN(C)c1ncc(C(=O)O)cn1: 0.0

C13H17NO (±0.2 kcal/mol):

NC(=O)[C@H]1CCCC[C@H]1c1ccccc1: 2.1
NC(=O)[C@H]1CCCC[C@@H]1c1ccccc1: 0.0

C5H5ClFN3O2S (±0.6 kcal/mol):

OC[C@](F)(/C=N/O)c1nnsc1Cl: 45.1
CCOC(=O)[C@](F)(Cl)c1nnsn1: 0.0

C8H15NO2 (±0.5 kcal/mol):

C=C[C@H](CO)N/C=C\CCO: 51.0
CC(=O)N[C@H](O)CC1CCC1: 17.1
CC(=O)OC/N=C/C(C)(C)C: 14.0
CC(=O)N[C@H]1CCCCCO1: 9.3
CC(=O)N[C@H]1CCC[C@@H](C)O1: 0.4
CCCNC(=O)CCC(C)=O: 0.0

C6H9F3N2O (±0.5 kcal/mol):

O/N=C/[C@H]1CN[C@H](C(F)(F)F)C1: 26.0
FC(F)(F)O[C@H]1N[C@H]2NCC[C@H]21: 6.3
O=C[C@@H]1CN[C@H](C(F)(F)F)NC1: 0.0

C4H6ClNO2 (±0.18 kcal/mol):

O=C(O)/C=N\CCCl: 4.9
O=C(O)/C=N/CCCl: 0.0